Enthalpies of homolysis, computed (gas phase, 298.15 K, ±0.5 kcal/mol)

**FC(F)(F)c1nc(-c2ccccc2)co1**

bond: radicals formed; enthalpy of homolysis (kcal/mol)
- C-C: FC(F)(F)c1n[c]co1 + phenyl radical ([c]1ccccc1); 126.8
- C-H: FC(F)(F)c1nc(-c2ccccc2)[c]o1 + hydrogen atom ([H]); 121.6
- C-F: fluorine atom ([F]) + F[C](F)c1nc(-c2ccccc2)co1; 117.9
- C-H: FC(F)(F)c1nc(-c2cc[c]cc2)co1 + hydrogen atom ([H]); 113.1
- C-H: FC(F)(F)c1nc(-c2c[c]ccc2)co1 + hydrogen atom ([H]); 112.9
- C-H: FC(F)(F)c1nc(-c2[c]cccc2)co1 + hydrogen atom ([H]); 112.4
- C-C: F[C](F)F + [c]1nc(-c2ccccc2)co1; 111.0

**C#CCN=CC**

- C-H: [C]#CCN=CC + hydrogen atom ([H]); 133.3
- C-C: [C]#C + [CH2]N=CC; 110.9
- C-H: C#CCN=[C]C + hydrogen atom ([H]); 97.3
- C-C: [CH]=NCC#C + methyl radical ([CH3]); 91.7
- C-H: C#CCN=C[CH2] + hydrogen atom ([H]); 91.5
- C-H: C#C[CH]N=CC + hydrogen atom ([H]); 79.9
- C-N: C#C[CH2] + CC=[N]; 61.4

**CNC(=O)CP(=O)(OC)OC**

- O-P: CNC(=O)C[P](=O)OC + methoxy radical (C[O]); 110.5
- N-H: C[N]C(=O)CP(=O)(OC)OC + hydrogen atom ([H]); 108.9
- C-N: C[NH] + COP(=O)(C[C]=O)OC; 101.4
- C-H: [CH2]OP(=O)(CC(=O)NC)OC + hydrogen atom ([H]); 100.8
- C-H: CNC(=O)[CH]P(=O)(OC)OC + hydrogen atom ([H]); 97.3
- C-N: methyl radical ([CH3]) + COP(=O)(CC([NH])=O)OC; 97.1
- C-H: [CH2]NC(=O)CP(=O)(OC)OC + hydrogen atom ([H]); 93.3
- C-O: CNC(=O)CP([O])(=O)OC + methyl radical ([CH3]); 92.3
- C-P: [CH2]C(=O)NC + CO[P](=O)OC; 91.3
- C-C: CN[C]=O + [CH2]P(=O)(OC)OC; 91.0

**Fc1ccc(F)o1**

- C-F: fluorine atom ([F]) + Fc1cc[c]o1; 130.2
- C-H: Fc1[c]cc(F)o1 + hydrogen atom ([H]); 122.1

**CON1CCN=N1**

- C-H: [CH2]ON1CCN=N1 + hydrogen atom ([H]); 98.5
- C-H: CON1[CH]CN=N1 + hydrogen atom ([H]); 95.4
- C-H: CON1C[CH]N=N1 + hydrogen atom ([H]); 85.2
- C-O: methyl radical ([CH3]) + [O]N1CCN=N1; 54.4
- N-O: methoxy radical (C[O]) + C1CN=N[N]1; 49.2

**CS(=O)(=O)c1cccnc1CO**

- C-H: CS(=O)(=O)c1c[c]cnc1CO + hydrogen atom ([H]); 114.6
- C-H: CS(=O)(=O)c1[c]ccnc1CO + hydrogen atom ([H]); 114.6
- C-H: CS(=O)(=O)c1cc[c]nc1CO + hydrogen atom ([H]); 108.5
- O-H: CS(=O)(=O)c1cccnc1C[O] + hydrogen atom ([H]); 106.4
- C-H: [CH2]S(=O)(=O)c1cccnc1CO + hydrogen atom ([H]); 104.2
- C-C: CS(=O)(=O)c1[c]nccc1 + [CH2]O; 97.7
- C-O: [CH2]c1ncccc1S(C)(=O)=O + hydroxyl radical ([OH]); 84.2
- C-S: C[S](=O)=O + OCc1[c]cccn1; 80.7
- C-H: CS(=O)(=O)c1cccnc1[CH]O + hydrogen atom ([H]); 77.9
- C-S: methyl radical ([CH3]) + O=[S](=O)c1cccnc1CO; 72.4